A relaxed molecule, computed positions (Å). Atoms in the order of the SMILES, hydrogens last

C#C/C=C\CCN:

Positions:
C1 1.809 -1.608 1.708
C2 0.851 -1.670 0.973
C3 -0.293 -1.769 0.127
C4 -0.595 -0.876 -0.827
C5 0.179 0.365 -1.124
C6 -0.534 1.617 -0.591
N7 -0.675 1.687 0.856
H8 2.651 -1.552 2.352
H9 -0.933 -2.628 0.282
H10 -1.497 -1.045 -1.404
H11 0.304 0.465 -2.205
H12 1.172 0.300 -0.677
H13 -1.530 1.682 -1.033
H14 0.013 2.500 -0.921
H15 -1.162 0.866 1.195
H16 0.238 1.665 1.291

Bonds of each atom but hydrogen, with their lengths:
C1: C2 1.209, H8 1.062
C2: C1 1.209, C3 1.426
C3: C2 1.426, C4 1.341, H9 1.082
C4: C3 1.341, C5 1.492, H10 1.084
C5: C4 1.492, C6 1.536, H11 1.093, H12 1.091
C6: C5 1.536, N7 1.456, H13 1.092, H14 1.090
N7: C6 1.456, H15 1.013, H16 1.012